# Computed enthalpies of isomers (gas phase, 298.15 K)

## C5H9NO3 (±0.008 eV)

{"isomer": "O=[N+]([O-])[C@@H]1CC[C@@H]1CO", "enthalpy_above_the_lowest_of_these_ev": 0.051}
{"isomer": "O=[N+]([O-])[C@@H]1CC[C@H]1CO", "enthalpy_above_the_lowest_of_these_ev": 0.000}

## C13H14O2 (±0.03 eV)

{"isomer": "C=C(CO/C=C\\c1ccccc1)C(C)=O", "enthalpy_above_the_lowest_of_these_ev": 0.948}
{"isomer": "C=CC[C@@H](O)/C=C/C(=O)c1ccccc1", "enthalpy_above_the_lowest_of_these_ev": 0.775}
{"isomer": "C=CCC(=O)CC(=O)Cc1ccccc1", "enthalpy_above_the_lowest_of_these_ev": 0.238}
{"isomer": "C=C(C)/C=C/c1cccc(C(=O)OC)c1", "enthalpy_above_the_lowest_of_these_ev": 0.000}

## C10H16O3 (±0.01 eV)

{"isomer": "CC(=O)O[C@H]1CC[C@@H]([C@@H]2CO2)CC1", "enthalpy_above_the_lowest_of_these_ev": 0.115}
{"isomer": "CC(=O)O[C@H]1CC[C@H]([C@@H]2CO2)CC1", "enthalpy_above_the_lowest_of_these_ev": 0.000}